Computed effects of one substituent (isolated molecules, 298.15 K, ±3 kJ/mol)

Bond dissociation enthalpy

| substituent | molecule | product | bond dissociation enthalpy (kJ/mol) |
| --- | --- | --- | --- |
| trifluoromethyl | N#CCOC(=O)c1cccc(C(F)(F)F)c1 | N#CCO[C]=O + FC(F)(F)c1c[c]ccc1 | 457 |
| cyano | N#CCOC(=O)c1cccc(C#N)c1 | N#CCO[C]=O + N#Cc1c[c]ccc1 | 455 |
| isopropyl | CC(C)c1cccc(C(=O)OCC#N)c1 | CC(C)c1c[c]ccc1 + N#CCO[C]=O | 461 |
| methoxy | COc1cccc(C(=O)OCC#N)c1 | COc1c[c]ccc1 + N#CCO[C]=O | 461 |
| ethynyl | C#Cc1cccc(C(=O)OCC#N)c1 | C#Cc1c[c]ccc1 + N#CCO[C]=O | 458 |

Deprotonation enthalpy

| substituent | molecule | product | deprotonation enthalpy (kJ/mol) |
| --- | --- | --- | --- |
| cyanomethyl | N#CCC#CCC(N)=O | N#CCC#C[CH-]C(N)=O | 1455 |
| 2-oxopropyl | CC(=O)CC#CCC(N)=O | CC(=O)CC#C[CH-]C(N)=O | 1479 |
| 4-methylphenyl | Cc1ccc(C#CCC(N)=O)cc1 | Cc1ccc(C#C[CH-]C(N)=O)cc1 | 1463 |
| allyl | C=CCC#CCC(N)=O | C=CCC#C[CH-]C(N)=O | 1494 |
| ethyl | CCC#CCC(N)=O | CCC#C[CH-]C(N)=O | 1502 |

Loss of hydrogen from the alcohol

| substituent | molecule | product | reaction enthalpy (kJ/mol) |
| --- | --- | --- | --- |
| amino | NC(O)CCc1ccccc1 | NC(=O)CCc1ccccc1 + [H][H] | 4 |
| H | OCCCc1ccccc1 | O=CCCc1ccccc1 + [H][H] | 70 |
| hydroxy | OC(O)CCc1ccccc1 | O=C(O)CCc1ccccc1 + [H][H] | 7 |
| chloromethyl | OC(CCl)CCc1ccccc1 | O=C(CCl)CCc1ccccc1 + [H][H] | 77 |
| cyanomethyl | N#CCC(O)CCc1ccccc1 | N#CCC(=O)CCc1ccccc1 + [H][H] | 70 |